Calculated conformers (gas phase, atoms numbered as in the SMILES, hydrogens last, ±0.4 kJ/mol)

**COC(=O)[C@]12CCN[C@H]1CN([Si](C)(C)C)[C@H]2Cc1ccccc1**

conformer	shape	energy above the lowest (kJ/mol)
1	C1-O2-C3-O4 2°; O2-C3-C5-C6 -2°; C10-N11-Si12-C13 -87°; N11-C16-C17-C18 176°; C16-C17-C18-C19 63°	0.0
2	C1-O2-C3-O4 2°; O2-C3-C5-C6 -3°; C10-N11-Si12-C13 146°; N11-C16-C17-C18 176°; C16-C17-C18-C19 61°	4.7
3	C1-O2-C3-O4 0°; O2-C3-C5-C6 54°; C10-N11-Si12-C13 -180°; N11-C16-C17-C18 -61°; C16-C17-C18-C19 88°	5.7
4	C1-O2-C3-O4 3°; O2-C3-C5-C6 -5°; C10-N11-Si12-C13 60°; N11-C16-C17-C18 -180°; C16-C17-C18-C19 -120°	11.9
5	C1-O2-C3-O4 0°; O2-C3-C5-C6 51°; C10-N11-Si12-C13 -106°; N11-C16-C17-C18 -68°; C16-C17-C18-C19 -40°	15.0

**O=CCNS(=O)(=O)CO**

conformer	shape	energy above the lowest (kJ/mol)
1	O1-C2-C3-N4 -2°; C2-C3-N4-S5 91°; C3-N4-S5-O6 36°; N4-S5-C8-O9 -50°; S5-C8-O9-H16 81°; hydrogen bond O9-H···O1 1.96 Å	0.0
2	O1-C2-C3-N4 -10°; C2-C3-N4-S5 110°; C3-N4-S5-O6 144°; N4-S5-C8-O9 57°; S5-C8-O9-H16 -68°; hydrogen bond O9-H···O1 1.94 Å	4.3
3	O1-C2-C3-N4 -6°; C2-C3-N4-S5 161°; C3-N4-S5-O6 41°; N4-S5-C8-O9 -64°; S5-C8-O9-H16 -57°	6.0
4	O1-C2-C3-N4 1°; C2-C3-N4-S5 -76°; C3-N4-S5-O6 -138°; N4-S5-C8-O9 70°; S5-C8-O9-H16 55°	9.5
5	O1-C2-C3-N4 -145°; C2-C3-N4-S5 -143°; C3-N4-S5-O6 45°; N4-S5-C8-O9 -62°; S5-C8-O9-H16 -60°	12.2

**Cc1ccc(CC(=O)/C=C(\O)C#N)cc1**

conformer	shape	energy above the lowest (kJ/mol)
1	C4-C5-C6-C7 -113°; C5-C6-C7-O8 -117°; C6-C7-C9-C10 180°; C9-C10-O11-H24 0°; hydrogen bond O11-H···O8 1.68 Å	0.0
2	C4-C5-C6-C7 -111°; C5-C6-C7-O8 -110°; C6-C7-C9-C10 -178°; C9-C10-O11-H24 0°; hydrogen bond O11-H···O8 1.68 Å	0.1
3	C4-C5-C6-C7 65°; C5-C6-C7-O8 -123°; C6-C7-C9-C10 180°; C9-C10-O11-H24 0°; hydrogen bond O11-H···O8 1.68 Å	0.1
4	C4-C5-C6-C7 -97°; C5-C6-C7-O8 -6°; C6-C7-C9-C10 179°; C9-C10-O11-H24 0°; hydrogen bond O11-H···O8 1.68 Å	5.6
5	C4-C5-C6-C7 103°; C5-C6-C7-O8 7°; C6-C7-C9-C10 -180°; C9-C10-O11-H24 0°; hydrogen bond O11-H···O8 1.68 Å	5.6

**C=CCCc1ccc(C(N)=O)c(Br)c1NCC1CCCC1**

conformer	shape	energy above the lowest (kJ/mol)
1	C1-C2-C3-C4 116°; C2-C3-C4-C5 -175°; C3-C4-C5-C6 -72°; C7-C8-C9-N10 128°; C8-C9-N10-H31 17°	0.0
2	C1-C2-C3-C4 3°; C2-C3-C4-C5 -175°; C3-C4-C5-C6 -72°; C7-C8-C9-N10 -54°; C8-C9-N10-H31 -175°	1.3
3	C1-C2-C3-C4 119°; C2-C3-C4-C5 176°; C3-C4-C5-C6 71°; C7-C8-C9-N10 55°; C8-C9-N10-H31 175°	1.3
4	C1-C2-C3-C4 -123°; C2-C3-C4-C5 -65°; C3-C4-C5-C6 -68°; C7-C8-C9-N10 -129°; C8-C9-N10-H31 -17°	1.7
5	C1-C2-C3-C4 -117°; C2-C3-C4-C5 -171°; C3-C4-C5-C6 -35°; C7-C8-C9-N10 133°; C8-C9-N10-H31 18°	2.4

**c1cn(CO[C@H]2CCCc3n[nH]cc32)cn1**

conformer	shape	energy above the lowest (kJ/mol)
1	C2-N3-C4-O5 66°; N3-C4-O5-C6 70°; C4-O5-C6-C7 138°	0.0
2	C2-N3-C4-O5 -55°; N3-C4-O5-C6 -64°; C4-O5-C6-C7 178°	1.9
3	C2-N3-C4-O5 112°; N3-C4-O5-C6 -67°; C4-O5-C6-C7 173°	5.2
4	C2-N3-C4-O5 64°; N3-C4-O5-C6 74°; C4-O5-C6-C7 91°	8.5

**CC(C)(C)C(C)(C)CS(C)(=O)=O**

conformer	shape	energy above the lowest (kJ/mol)
1	C1-C2-C5-C6 73°; C2-C5-C8-S9 -161°; C5-C8-S9-C10 -168°	0.0
2	C1-C2-C5-C6 44°; C2-C5-C8-S9 64°; C5-C8-S9-C10 165°	6.7
3	C1-C2-C5-C6 -73°; C2-C5-C8-S9 157°; C5-C8-S9-C10 60°	9.0
4	C1-C2-C5-C6 -71°; C2-C5-C8-S9 -107°; C5-C8-S9-C10 172°	11.2